Electron affinities of radicals, computed (gas phase, 298.15 K, ±0.02 eV)

radical                anion                   electron affinity (eV)
C[N+](C)([O-])CCC[NH]  C[N+](C)([O-])CCC[NH-]  1.140
C[N+](C)([O-])CC[NH]   C[N+](C)([O-])CC[NH-]   1.383
C[N+](C)([O-])CCCC[O]  C[N+](C)([O-])CCCC[O-]  2.268
C[N+](C)([O-])CCC[O]   C[N+](C)([O-])CCC[O-]   2.472